Conformers (calculated, isolated molecules, atoms numbered as in the SMILES, hydrogens last, ±0.4 kJ/mol)

**O=S(=O)(/C(=N\O)c1ccccc1)c1ncncn1**

| conformer | shape | relative energy (kJ/mol) |
| --- | --- | --- |
| 1 | O1-S2-C4-N5 -166°; C4-N5-O6-H19 180°; S2-C4-C7-C8 129°; O1-S2-C13-N14 71° | 0.0 |
| 2 | O1-S2-C4-N5 -62°; C4-N5-O6-H19 177°; S2-C4-C7-C8 139°; O1-S2-C13-N14 155° | 0.8 |
| 3 | O1-S2-C4-N5 118°; C4-N5-O6-H19 6°; S2-C4-C7-C8 -143°; O1-S2-C13-N14 -18°; hydrogen bond O6-H···O3 1.76 Å | 2.5 |

**C=C[C@@H](N/C=C\CCl)N(C)C**

| conformer | shape | relative energy (kJ/mol) |
| --- | --- | --- |
| 1 | C1-C2-C3-N4 133°; C2-C3-N4-C5 -173°; C3-N4-C5-C6 164°; C5-C6-C7-Cl8 -70°; C2-C3-N9-C10 74° | 0.0 |
| 2 | C1-C2-C3-N4 134°; C2-C3-N4-C5 -55°; C3-N4-C5-C6 -163°; C5-C6-C7-Cl8 71°; C2-C3-N9-C10 -52° | 1.8 |
| 3 | C1-C2-C3-N4 20°; C2-C3-N4-C5 59°; C3-N4-C5-C6 165°; C5-C6-C7-Cl8 -69°; C2-C3-N9-C10 170° | 2.1 |
| 4 | C1-C2-C3-N4 135°; C2-C3-N4-C5 -148°; C3-N4-C5-C6 -166°; C5-C6-C7-Cl8 68°; C2-C3-N9-C10 174° | 6.5 |

**COc1ccc(CC(=O)[C@@H](O)[SiH3])cc1**

| conformer | shape | relative energy (kJ/mol) |
| --- | --- | --- |
| 1 | C1-O2-C3-C4 0°; C5-C6-C7-C8 51°; C6-C7-C8-O9 -83°; C7-C8-C10-O11 179°; C8-C10-O11-H23 0°; hydrogen bond O11-H···O9 1.98 Å | 0.0 |
| 2 | C1-O2-C3-C4 0°; C5-C6-C7-C8 51°; C6-C7-C8-O9 -84°; C7-C8-C10-O11 179°; C8-C10-O11-H23 0°; hydrogen bond O11-H···O9 1.97 Å | 0.0 |
| 3 | C1-O2-C3-C4 180°; C5-C6-C7-C8 54°; C6-C7-C8-O9 -82°; C7-C8-C10-O11 178°; C8-C10-O11-H23 0°; hydrogen bond O11-H···O9 1.98 Å | 0.2 |
| 4 | C1-O2-C3-C4 0°; C5-C6-C7-C8 114°; C6-C7-C8-O9 129°; C7-C8-C10-O11 175°; C8-C10-O11-H23 4°; hydrogen bond O11-H···O9 1.98 Å | 0.8 |
| 5 | C1-O2-C3-C4 -178°; C5-C6-C7-C8 113°; C6-C7-C8-O9 116°; C7-C8-C10-O11 173°; C8-C10-O11-H23 3°; hydrogen bond O11-H···O9 1.98 Å | 1.0 |

**CS/C=C\c1cccc([N+](=O)[O-])c1**

| conformer | shape | relative energy (kJ/mol) |
| --- | --- | --- |
| 1 | C1-S2-C3-C4 168°; C3-C4-C5-C6 22°; C8-C9-N10-O11 -1° | 0.0 |
| 2 | C1-S2-C3-C4 -175°; C3-C4-C5-C6 166°; C8-C9-N10-O11 179° | 0.4 |
| 3 | C1-S2-C3-C4 169°; C3-C4-C5-C6 -162°; C8-C9-N10-O11 2° | 0.4 |

**N#Cc1ccc(CN(C=O)CC(=O)O)cc1**

| conformer | shape | relative energy (kJ/mol) |
| --- | --- | --- |
| 1 | C5-C6-C7-N8 134°; C6-C7-N8-C9 126°; C7-N8-C9-O10 173°; C7-N8-C11-C12 -74°; N8-C11-C12-O13 2° | 0.0 |
| 2 | C5-C6-C7-N8 65°; C6-C7-N8-C9 -102°; C7-N8-C9-O10 0°; C7-N8-C11-C12 71°; N8-C11-C12-O13 3° | 1.9 |
| 3 | C5-C6-C7-N8 109°; C6-C7-N8-C9 100°; C7-N8-C9-O10 0°; C7-N8-C11-C12 -72°; N8-C11-C12-O13 -2° | 2.0 |
| 4 | C5-C6-C7-N8 -71°; C6-C7-N8-C9 97°; C7-N8-C9-O10 5°; C7-N8-C11-C12 86°; N8-C11-C12-O13 27° | 4.0 |
| 5 | C5-C6-C7-N8 -126°; C6-C7-N8-C9 -123°; C7-N8-C9-O10 -176°; C7-N8-C11-C12 -111°; N8-C11-C12-O13 9° | 4.9 |

**NC(=O)[C@@H]1S[C@@H](S)C[C@@H](F)[C@H]1B(O)O**

| conformer | shape | relative energy (kJ/mol) |
| --- | --- | --- |
| 1 | H15-N1-C2-O3 -11°; N1-C2-C4-S5 -96°; S5-C6-S7-H19 65°; C9-C11-B12-O13 158°; C11-B12-O13-H24 177°; C2 on C4 axial; S7 on C6 equatorial; F10 on C9 equatorial; B12 on C11 axial | 0.0 |
| 2 | H15-N1-C2-O3 179°; N1-C2-C4-S5 -21°; S5-C6-S7-H19 69°; C9-C11-B12-O13 23°; C11-B12-O13-H24 -179°; C2 on C4 axial; S7 on C6 equatorial; F10 on C9 equatorial; B12 on C11 axial | 16.4 |
| 3 | H15-N1-C2-O3 -168°; N1-C2-C4-S5 -72°; S5-C6-S7-H19 65°; C9-C11-B12-O13 24°; C11-B12-O13-H24 5°; hydrogen bond O14-H···O3 2.01 Å | 25.1 |
| 4 | H15-N1-C2-O3 -169°; N1-C2-C4-S5 -19°; S5-C6-S7-H19 -68°; C9-C11-B12-O13 86°; C11-B12-O13-H24 179° | 38.4 |
| 5 | H15-N1-C2-O3 -170°; N1-C2-C4-S5 -86°; S5-C6-S7-H19 -68°; C9-C11-B12-O13 134°; C11-B12-O13-H24 177° | 39.9 |